**Calculated enthalpies of isomers of C11H18O (gas phase, 298.15 K, from a machine-learned potential, ±0.2 kcal/mol)**

| isomer | ΔH relative to the lowest isomer listed (kcal/mol) |
| --- | --- |
| C=C(C)[C@H]1CCC=C[C@H]1COC | 1.3 |
| C=C(C)[C@H]1CCC=C[C@@H]1COC | 0.0 |